Computed reaction thermochemistry (isolated molecules, 298.15 K, ±0.5 kcal/mol)

reaction: type; reaction enthalpy (kcal/mol); Gibbs energy of reaction (kcal/mol); log10 K
c1cc2sccc2nn1 + O[N+](=O)[O-] ⇌ O=[N+]([O-])c1cc2sccc2nn1 + O: nitration of the aromatic ring with nitric acid; -25.8; -24.5; 18.0
c1cc2sccc2nn1 + ClCl ⇌ Clc1cc2sccc2nn1 + Cl: chlorination of the aromatic ring; -28.5; -28.1; 20.6
CCN=CCO + ClCl ⇌ CCN=CC(O)Cl + Cl: chlorination of a saturated carbon; -32.8; -32.2; 23.6
CCN=CCO + ClCl ⇌ OCC=NCCCl + Cl: chlorination of a saturated carbon; -28.3; -27.8; 20.4
CCC(C)(O)O ⇌ C=C(O)CC + O: loss of water; 16.8; 5.5; -4.0
CCC(C)(O)O + ClCl ⇌ CC(O)(O)CCCl + Cl: chlorination of a saturated carbon; -29.2; -28.3; 20.8
CCC(Br)CF + C ⇌ CCC(C)Br + CF: exchange of groups with methane; 4.9; 3.7; -2.7
CCC(Br)CF ⇌ CCC=CF + Br: loss of hydrogen bromide; 17.5; 6.5; -4.8